**Calculated heats of reaction (gas phase, 298.15 K, from a machine-learned potential, ±0.6 kcal/mol)**

reaction: type, heat of reaction (kcal/mol)
NC1CN(S)CCO1 + ClCl ⇌ NC1OCCN(S)C1Cl + Cl: chlorination of a saturated carbon, -33.8
NC1CN(S)CCO1 + ClCl ⇌ NC1CN(S)CC(Cl)O1 + Cl: chlorination of a saturated carbon, -28.6
ClCCCCC1CC1 + O ⇌ OCCCCC1CC1 + Cl: exchange of chlorine for hydroxyl, 6.9
ClCCCCC1CC1 ⇌ C=CCCC1CC1 + Cl: loss of hydrogen chloride, 14.8
ClCCCCC1CC1 + [H][H] ⇌ CCCCCCCCl: opening of the three-membered ring with hydrogen, -36.1
ClCCCCC1CC1 + [H][H] ⇌ CC(C)CCCCCl: opening of the three-membered ring with hydrogen, -37.3
CC(Br)c1cccs1 + ClCl ⇌ ClCC(Br)c1cccs1 + Cl: chlorination of a saturated carbon, -27.3
CC(Br)c1cccs1 + Cl ⇌ CC(Cl)c1cccs1 + Br: exchange of bromine for chlorine, 2.4
CC(Br)c1cccs1 + ClCl ⇌ CC(Br)c1cc(Cl)cs1 + Cl: chlorination of the aromatic ring, -27.4
CC(Br)c1cccs1 + O[N+](=O)[O-] ⇌ CC(Br)c1sccc1[N+](=O)[O-] + O: nitration of the aromatic ring with nitric acid, -26.8
O=NOc1ccco1 + O[N+](=O)[O-] ⇌ O=NOc1ccc([N+](=O)[O-])o1 + O: nitration of the aromatic ring with nitric acid, -25.3
O=NOc1ccco1 + O[N+](=O)[O-] ⇌ O=NOc1cc([N+](=O)[O-])co1 + O: nitration of the aromatic ring with nitric acid, -26.8
O=NOc1ccco1 + ClCl ⇌ O=NOc1cc(Cl)co1 + Cl: chlorination of the aromatic ring, -25.9
O=NOc1ccco1 + O ⇌ Oc1ccco1 + O=NO: hydrolysis of the nitrite, 1.4
OC1CSCS1 + OO ⇌ O=S1CSC(O)C1 + O: oxidation of the sulfur atom with hydrogen peroxide, -53.1
OC1CSCS1 + ClCl ⇌ OC1CSC(Cl)S1 + Cl: chlorination of a saturated carbon, -27.5
OC1CSCS1 + ClCl ⇌ OC1SCSC1Cl + Cl: chlorination of a saturated carbon, -28.3
OC1CSCS1 + OO ⇌ O=S1CSCC1O + O: oxidation of the sulfur atom with hydrogen peroxide, -50.9
CSC(=O)CC(C)=O + [H][H] ⇌ CSC(=O)CC(C)O: hydrogenation of the C=O bond, -17.4
CSC(=O)CC(C)=O + O ⇌ CSC(=O)CC(C)(O)O: hydration of the carbonyl group, -8.9
CSC(=O)CC(C)=O + C ⇌ CCC(C)=O + CSC=O: exchange of groups with methane, 7.6
CSC(=O)CC(C)=O + CN ⇌ CN=C(C)CC(=O)SC + O: imine formation with methylamine, -0.9
ClC1CO1 ⇌ C1=CO1 + Cl: loss of hydrogen chloride, 63.1
ClC1CO1 + ClCl ⇌ ClC1OC1Cl + Cl: chlorination of a saturated carbon, -29.3
ClC1CO1 + O ⇌ OCC(O)Cl: opening of the epoxide with water, -27.6
ClC1CO1 + ClCl ⇌ ClC1(Cl)CO1 + Cl: chlorination of a saturated carbon, -26.5